## Computed conformers (gas phase, atoms numbered as in the SMILES, hydrogens last, from a machine-learned potential, ±0.4 kJ/mol)

### C=C[C@@H]1CC[C@@H](F)[C@]2(Oc3cn(CC)cc3C)C[C@@H]2C1

conformer: shape, energy above the lowest (kJ/mol)
1: C1-C2-C3-C4 133°; C6-C8-O9-C10 -95°; C8-O9-C10-C11 16°; C11-N12-C13-C14 76°, 0.00
2: C1-C2-C3-C4 -116°; C6-C8-O9-C10 -102°; C8-O9-C10-C11 51°; C11-N12-C13-C14 81°, 0.41
3: C1-C2-C3-C4 116°; C6-C8-O9-C10 104°; C8-O9-C10-C11 -55°; C11-N12-C13-C14 79°, 5.71
4: C1-C2-C3-C4 -113°; C6-C8-O9-C10 -64°; C8-O9-C10-C11 85°; C11-N12-C13-C14 77°, 6.76

### C=C[C@@H]1CC[C@@H](F)[C@]2(Oc3cn(CC)cc3C)C[C@H]2C1

1: C1-C2-C3-C4 -120°; C6-C8-O9-C10 -96°; C8-O9-C10-C11 14°; C11-N12-C13-C14 76°, 0.00
2: C1-C2-C3-C4 -122°; C6-C8-O9-C10 -97°; C8-O9-C10-C11 11°; C11-N12-C13-C14 -80°, 0.55
3: C1-C2-C3-C4 9°; C6-C8-O9-C10 -97°; C8-O9-C10-C11 15°; C11-N12-C13-C14 79°, 3.60
4: C1-C2-C3-C4 133°; C6-C8-O9-C10 -98°; C8-O9-C10-C11 14°; C11-N12-C13-C14 -77°, 3.90

### C=C[C@@H]1CC[C@@H](F)CO1

1: C1-C2-C3-C4 142°; C2 on C3 axial; F7 on C6 axial, 0.00
2: C1-C2-C3-C4 -116°; C2 on C3 axial; F7 on C6 axial, 4.54
3: C1-C2-C3-C4 124°, 8.77
4: C1-C2-C3-C4 -110°, 9.34
5: C1-C2-C3-C4 -16°, 11.53

### C=C[C@@H]1CC[C@H](F)CO1

1: C1-C2-C3-C4 118°; C2 on C3 equatorial; F7 on C6 axial, 0.00
2: C1-C2-C3-C4 -112°; C2 on C3 equatorial; F7 on C6 axial, 0.92
3: C1-C2-C3-C4 128°, 17.18
4: C1-C2-C3-C4 -116°, 20.88
5: C1-C2-C3-C4 -110°, 24.46

### C=C[C@@H]1CC[C@@H](F)SC[C@@H]1NO

1: C1-C2-C3-C4 -117°; C9-C10-N11-O12 61°; C10-N11-O12-H26 123°, 0.00
2: C1-C2-C3-C4 -129°; C9-C10-N11-O12 54°; C10-N11-O12-H26 119°, 2.20
3: C1-C2-C3-C4 6°; C9-C10-N11-O12 64°; C10-N11-O12-H26 -105°, 2.66
4: C1-C2-C3-C4 -11°; C9-C10-N11-O12 167°; C10-N11-O12-H26 128°, 3.59
5: C1-C2-C3-C4 -129°; C9-C10-N11-O12 -77°; C10-N11-O12-H26 131°, 4.44

### C=C[C@@H]1CC[C@@H](F)SC[C@H]1NO

1: C1-C2-C3-C4 -117°; C9-C10-N11-O12 -75°; C10-N11-O12-H26 129°, 0.00
2: C1-C2-C3-C4 -104°; C9-C10-N11-O12 58°; C10-N11-O12-H26 122°, 9.04
3: C1-C2-C3-C4 26°; C9-C10-N11-O12 77°; C10-N11-O12-H26 -128°, 9.59
4: C1-C2-C3-C4 -106°; C9-C10-N11-O12 77°; C10-N11-O12-H26 -127°, 11.89
5: C1-C2-C3-C4 109°; C9-C10-N11-O12 -76°; C10-N11-O12-H26 130°, 14.38